Geometry and vibrations (calculated, isolated molecules, Å, at the energy minimum)

NC(=O)[C@@H]1CC[C@H]([C@H]2CO2)C1, C8H13NO2

24
NC(=O)[C@@H]1CC[C@H]([C@H]2CO2)C1
C -1.0075 -0.9102 -0.4709
C 0.6136 -0.4053 1.3394
H -0.0425 -2.7551 0.1013
H 1.6736 -0.3210 -0.5565
H 2.1541 -1.6856 0.4490
C 1.3075 -1.0758 0.1403
C -0.8578 -0.1977 0.8883
H -0.8528 -0.4679 -2.6159
H 0.6407 -1.0866 2.1874
C -1.6080 1.3394 -1.6758
H 0.8688 1.8245 0.0496
H -1.5327 -0.6395 1.6186
O -0.1823 1.2228 -1.5551
H 0.4170 -2.2218 -1.5153
H 1.8063 2.7222 1.2140
O 1.8888 0.8971 2.8970
H -1.1067 0.8597 0.8282
N 1.2944 1.8984 0.9599
H -1.9538 -1.4516 -0.5340
C -0.9735 0.0249 -1.6558
C 0.1832 -1.8776 -0.5075
C 1.3238 0.8475 1.8181
H -2.1091 1.7042 -0.7887
H -1.9450 1.7549 -2.6156

Harmonic vibrations (cm^-1): 39, 86, 122, 158, 217, 250, 297, 309, 375, 396, 429, 496, 562, 610, 653, 725, 745, 773, 800, 849, 882, 908, 937, 969, 978, 991, 1025, 1051, 1081, 1102, 1118, 1136, 1160, 1177, 1189, 1201, 1230, 1279, 1294, 1309, 1321, 1343, 1350, 1364, 1382, 1389, 1440, 1494, 1501, 1512, 1536, 1645, 1753, 3041, 3055, 3062, 3079, 3092, 3095, 3119, 3121, 3124, 3126, 3216, 3544, 3713
Zero-point energy: 130.6 kcal/mol
Entropy at 298.15 K (vibrations below 60 cm^-1 counted as 60): 414.5 J/(mol K)
Rotational constants (GHz): 1.796, 0.890, 0.711

N#C[C@@H]1CN(F)CCO1, C5H7FN2O

16
N#C[C@@H]1CN(F)CCO1
C -2.1557 -1.2354 -0.5858
C 1.1825 0.0557 -1.0177
H -0.2687 -1.7181 0.1666
C -0.8008 -0.8331 -0.1969
H 0.7031 2.0296 -0.3094
H -1.3133 -0.1942 1.8163
H 1.6238 0.4293 -1.9377
N -3.2422 -1.5343 -0.8408
H -1.4568 1.0663 0.5773
H 1.7396 -0.8253 -0.6890
F 1.1627 -0.3952 1.7695
N 0.4476 0.7479 1.2562
C -0.8650 0.2153 0.9145
C 1.1925 1.1259 0.0552
H 2.2056 1.3766 0.3612
O -0.1548 -0.3110 -1.3397

Harmonic vibrations (cm^-1): 105, 145, 176, 246, 322, 384, 407, 480, 497, 540, 563, 679, 798, 840, 897, 926, 982, 1005, 1075, 1079, 1128, 1160, 1174, 1278, 1292, 1308, 1330, 1374, 1386, 1409, 1414, 1462, 1474, 1506, 2303, 3032, 3041, 3069, 3078, 3130, 3135, 3142
Zero-point energy: 78.3 kcal/mol
Entropy at 298.15 K (vibrations below 60 cm^-1 counted as 60): 363.8 J/(mol K)
Rotational constants (GHz): 3.172, 1.219, 1.015

CC(C)[C@@H]1CS[C@@H]2CC[C@@H]([C@@H](C=O)c3cnnnc3[N+](=O)[O-])[C@H]2C1, C16H22N4O3S

46
CC(C)[C@@H]1CS[C@@H]2CC[C@@H]([C@@H](C=O)c3cnnnc3[N+](=O)[O-])[C@H]2C1
C 2.6166 1.5497 3.5021
C 2.1517 1.4420 2.0520
C -1.2893 0.1856 -3.6367
C 0.7097 -0.0362 -0.3200
H 1.7329 3.5453 1.7239
N -3.4262 0.7476 -0.2039
H 1.9848 2.2452 4.0589
H 2.7554 0.6704 1.5682
C 2.3969 2.7682 1.3380
H -0.6347 -1.5718 0.3447
N -3.0735 -3.1320 -1.4778
H -0.9866 0.8561 0.6488
O -1.8329 -0.6234 -4.3426
H 0.7484 -0.3708 3.6583
C -2.2077 -2.2457 -1.9713
H 2.5979 0.5892 4.0137
O -3.5783 1.6078 -1.0613
C 0.0875 1.0355 0.5559
C 0.3205 -0.1195 -1.8035
H 1.9293 -1.3293 -2.5543
C 0.9084 -1.4877 -2.2103
N -3.9692 -2.7577 -0.5834
H 1.7975 0.0962 -0.3177
H 0.3774 -1.9491 -3.0415
C 0.6747 1.0211 1.9786
C -1.1857 0.0934 -2.1231
H -0.7740 1.0628 -4.0650
S 1.2162 -1.7365 1.7938
H 3.4226 3.0991 1.4977
H -1.5249 -2.6421 -2.7046
H 3.6399 1.9211 3.5461
C 0.9240 -2.3684 -0.9319
O -3.4454 0.9149 0.9997
H 1.9351 -2.7182 -0.7264
C 0.4049 -0.3424 2.6271
H -1.4424 1.0851 -1.7479
H 0.1064 1.7550 2.5632
C -2.1697 -0.9061 -1.5869
H 0.2906 -3.2495 -1.0212
H 0.2032 2.0235 0.1076
H 0.8256 0.6814 -2.3517
C 0.4413 -1.4476 0.1933
H -0.6698 -0.5372 2.6368
H 2.2404 2.6972 0.2624
C -3.1883 -0.6233 -0.6940
N -4.0415 -1.4991 -0.1937

Harmonic vibrations (cm^-1): 14, 34, 42, 45, 64, 67, 73, 97, 111, 129, 149, 154, 164, 203, 209, 231, 255, 258, 269, 294, 316, 320, 345, 365, 376, 383, 405, 415, 444, 468, 483, 515, 534, 584, 623, 648, 694, 702, 736, 746, 762, 772, 781, 823, 828, 848, 874, 877, 886, 895, 928, 931, 932, 938, 960, 976, 980, 991, 1003, 1015, 1029, 1052, 1075, 1088, 1108, 1118, 1124, 1137, 1160, 1164, 1190, 1192, 1196, 1211, 1240, 1250, 1259, 1266, 1277, 1289, 1309, 1313, 1318, 1325, 1328, 1342, 1348, 1353, 1369, 1375, 1384, 1399, 1401, 1406, 1410, 1412, 1423, 1435, 1470, 1491, 1494, 1498, 1510, 1511, 1518, 1528, 1547, 1599, 1620, 1781, 2946, 2997, 3009, 3026, 3028, 3029, 3033, 3041, 3045, 3049, 3061, 3072, 3080, 3088, 3099, 3100, 3105, 3112, 3116, 3118, 3129, 3243
Zero-point energy: 236.1 kcal/mol
Entropy at 298.15 K (vibrations below 60 cm^-1 counted as 60): 660.5 J/(mol K)
Rotational constants (GHz): 0.341, 0.168, 0.160